Bonds broken and formed, calculated (isolated molecules, 298.15 K, bond dissociation enthalpies in kcal/mol, from a machine-learned potential, ±0.5 kcal/mol)

CC(=O)NCC#CCO + ClCl → CC(=O)NCCl + OCC#CCl: ΔH -12.4 kcal/mol
  broken: C-C in CC(=O)NCC#CCO 116.5, Cl-Cl in ClCl 57.8
  formed: C-Cl in CC(=O)NCCl 77.1, C-Cl in OCC#CCl 109.6

CC(C)(C)CC#CCO + Cl → CC(C)(C)CC#CCCl + O: ΔH -5.1 kcal/mol
  broken: C-O in CC(C)(C)CC#CCO 80.6, Cl-H in Cl 103.0
  formed: C-Cl in CC(C)(C)CC#CCCl 70.1, O-H in O 118.6